**Calculated bonds broken and formed (isolated molecules, 298.15 K, bond dissociation enthalpies in kJ/mol, machine-learned potential, ±2 kJ/mol)**

Nc1cccc(NC(=O)CF)c1 + hydrogen ([H][H]) → Nc1cccc(NC=O)c1 + fluoromethane (CF): ΔH -9 kJ/mol
  broken: C-C in Nc1cccc(NC(=O)CF)c1 372, H-H in hydrogen ([H][H]) 435
  formed: C-H in Nc1cccc(NC=O)c1 393, C-H in fluoromethane (CF) 423

CC(C)CC(C)CN(C)C + chloromethane (CCl) → CC(C)CC(C)C + CN(C)CCl: ΔH -30 kJ/mol
  broken: C-C in CC(C)CC(C)CN(C)C 330, C-Cl in chloromethane (CCl) 350
  formed: C-C in CC(C)CC(C)C 367, C-Cl in CN(C)CCl 343

CC(=O)OCC(=O)N(C)CN(C)C + ammonia (N) → CN(C)CN(C)C(=O)CN + acetic acid (CC(=O)O): ΔH -2 kJ/mol
  broken: C-O in CC(=O)OCC(=O)N(C)CN(C)C 353, N-H in ammonia (N) 449
  formed: C-N in CN(C)CN(C)C(=O)CN 347, O-H in acetic acid (CC(=O)O) 457